Computed geometry (isolated molecules, Å, at the energy minimum)

**C#C[C@]12C[C@](C=C)(NC)C[C@@]1(NC)C[C@H](SC#CN)C[C@H]2[C@H](N)O, C18H28N4OS**

52
C18H28N4OS
C -2.6056 1.7097 -1.5725
C -1.6060 1.1929 -1.1338
C -0.3915 0.5720 -0.5807
C 0.2998 -0.2470 -1.6850
C -0.5171 -1.5594 -1.8353
C 0.4325 -2.7228 -1.9901
C 0.7787 -3.2851 -3.1464
N -1.3481 -1.4370 -3.0362
C -2.3857 -2.4465 -3.1847
C -1.3297 -1.6570 -0.5068
C -0.8192 -0.5446 0.4302
N -1.7933 -0.0142 1.3763
C -2.4508 -0.9961 2.2295
C 0.4011 -1.0359 1.2142
C 1.2198 0.0624 1.8808
S 0.3335 0.8350 3.2975
C 1.6674 1.3412 4.1884
C 2.5934 1.7400 4.8639
N 3.6679 2.1487 5.5709
C 1.6486 1.1000 0.8538
C 0.4517 1.6723 0.1058
C 0.8528 2.8128 -0.8330
N 1.9200 2.4449 -1.7149
O 1.2580 3.9550 -0.0680
H -3.4781 2.1681 -1.9687
H 0.3595 0.2799 -2.6335
H 1.3221 -0.4695 -1.3879
H 0.8824 -3.0838 -1.0704
H 1.4961 -4.0926 -3.1765
H 0.3501 -2.9404 -4.0767
H -1.7727 -0.5186 -3.0345
H -3.1199 -2.4668 -2.3704
H -1.9297 -3.4325 -3.2466
H -2.9197 -2.2634 -4.1153
H -1.2591 -2.6437 -0.0464
H -2.3843 -1.4696 -0.7155
H -2.4985 0.4942 0.8569
H -2.8945 -1.8353 1.6816
H -3.2405 -0.4931 2.7835
H -1.7503 -1.3934 2.9616
H 0.0753 -1.7722 1.9495
H 1.0737 -1.5628 0.5339
H 2.0984 -0.3882 2.3399
H 3.7789 3.1465 5.6412
H 3.7992 1.6848 6.4541
H 2.1891 1.9099 1.3456
H 2.3403 0.6184 0.1564
H -0.2140 2.1121 0.8567
H -0.0057 3.0849 -1.4511
H 2.0920 3.1999 -2.3649
H 2.7722 2.3191 -1.1833
H 0.5594 4.1669 0.5570

Rotational constants (GHz): 0.347, 0.147, 0.133

**C#C[C@]12C[C@](C=C)(NC)C[C@@]1(NC)C[C@@H](SC#CN)C[C@H]2[C@H](N)O, C18H28N4OS**

52
C18H28N4OS
C 2.3736 1.9719 -2.0938
C 1.6021 1.2314 -1.5322
C 0.7200 0.2673 -0.8535
C -0.5887 0.9541 -0.4220
C -0.2734 1.7180 0.8834
C -1.2915 1.5237 1.9851
C -2.4846 0.9344 1.9225
N -0.1193 3.1561 0.5923
C -1.3472 3.8700 0.2637
C 1.1132 1.1907 1.3327
C 1.3833 -0.0882 0.5175
N 2.7833 -0.4408 0.3164
C 3.5502 -0.6972 1.5283
C 0.6595 -1.2653 1.1723
C 0.6289 -2.4854 0.2754
S -0.1523 -3.9020 1.1221
C -1.6767 -3.2885 1.4547
C -2.7872 -2.8732 1.7148
N -4.0289 -2.4684 2.0447
C -0.0788 -2.1638 -1.0272
C 0.5285 -0.9667 -1.7673
C -0.3416 -0.7049 -3.0122
N -0.0864 -1.7586 -3.9653
O -0.2317 0.6001 -3.5603
H 3.0253 2.6567 -2.5782
H -0.9596 1.6107 -1.2037
H -1.3383 0.1838 -0.2515
H -0.9983 1.9853 2.9257
H -2.8549 0.4605 1.0238
H -3.1294 0.9135 2.7906
H 0.3162 3.5958 1.3945
H -2.1400 3.7759 1.0130
H -1.7395 3.5089 -0.6854
H -1.1066 4.9237 0.1383
H 1.1531 1.0077 2.4074
H 1.8646 1.9414 1.0780
H 3.2264 0.3044 -0.2055
H 3.4286 0.0675 2.3043
H 4.6043 -0.7465 1.2635
H 3.2782 -1.6603 1.9574
H 1.1429 -1.4962 2.1222
H -0.3657 -0.9826 1.4162
H 1.6445 -2.8396 0.0847
H -4.0761 -1.7243 2.7203
H -4.6667 -2.3437 1.2768
H -1.1287 -1.9580 -0.7958
H -0.0677 -3.0229 -1.6951
H 1.5299 -1.2513 -2.1075
H -1.3928 -0.7785 -2.7274
H 0.8784 -1.7197 -4.2710
H -0.6650 -1.6216 -4.7832
H 0.6825 0.8946 -3.5049

Rotational constants (GHz): 0.250, 0.197, 0.171

**C#C[C@]12C[C@H](N(C)C)C[C@H](N)C[C@@H]1CCS2, C13H22N2S**

38
C13H22N2S
C -1.5829 2.2757 1.7137
C -1.3094 1.1147 1.5291
C -0.9577 -0.2934 1.3279
C 0.5723 -0.4841 1.3318
C 1.2985 -0.2977 -0.0050
N 2.7352 -0.1894 0.2844
C 3.5545 -0.6083 -0.8357
C 3.1433 1.1313 0.7318
C 0.7490 0.8030 -0.9229
C -0.3744 0.3162 -1.8424
N -0.6735 1.2373 -2.9395
C -1.6947 0.0376 -1.1353
C -1.6645 -0.8824 0.0811
C -3.0820 -1.2342 0.5193
C -2.9715 -2.0427 1.7990
S -1.6555 -1.2418 2.7640
H -1.8334 3.2916 1.8936
H 0.9929 0.1929 2.0751
H 0.7858 -1.4946 1.6768
H 1.1973 -1.2383 -0.5562
H 3.2891 -1.6233 -1.1273
H 3.4574 0.0441 -1.7180
H 4.6016 -0.6009 -0.5354
H 3.1133 1.8848 -0.0684
H 4.1657 1.0778 1.1030
H 2.5067 1.4755 1.5443
H 0.4189 1.6755 -0.3545
H 1.5621 1.1376 -1.5733
H -0.0319 -0.6164 -2.3051
H -1.0192 2.1121 -2.5615
H 0.1718 1.4603 -3.4500
H -2.1332 0.9925 -0.8296
H -2.3719 -0.3923 -1.8752
H -1.1394 -1.8131 -0.1638
H -3.6085 -1.7886 -0.2585
H -3.6315 -0.3094 0.7090
H -3.8884 -2.0350 2.3833
H -2.6924 -3.0745 1.5907

Rotational constants (GHz): 0.658, 0.367, 0.304

**C#C[C@]12C[C@H](N)NC[C@]1(Br)c1n[nH]nc1[C@@]2(COC)OC, C13H18BrN5O2**

39
C13H18BrN5O2
C 0.5910 -2.4546 0.9897
C 0.4577 -1.4455 0.3444
C 0.2854 -0.1626 -0.3610
C -0.2933 -0.3649 -1.7561
C 0.6891 -1.1287 -2.6785
N 0.6145 -2.5551 -2.4058
N 2.1001 -0.7528 -2.5854
C 2.6227 -0.5164 -1.2438
C 1.7333 0.4551 -0.4794
Br 1.7711 2.1466 -1.5451
C 1.9190 0.9070 0.9207
N 2.9010 1.2334 1.7468
N 2.2220 1.6416 2.8212
N 0.8886 1.6091 2.7579
C 0.6877 1.1406 1.5333
C -0.4880 0.7792 0.6549
C -1.6051 0.1113 1.4353
O -2.5867 -0.3363 0.5336
C -3.5973 -1.0560 1.2023
O -0.9601 1.8678 -0.1060
C -1.5356 2.9224 0.6401
H 0.7153 -3.3715 1.5108
H -1.2378 -0.9038 -1.6885
H -0.4997 0.6162 -2.1784
H 0.4040 -0.8824 -3.7078
H -0.3366 -2.8904 -2.4789
H 1.1844 -3.0507 -3.0780
H 2.2504 0.0791 -3.1389
H 3.6344 -0.1261 -1.3276
H 2.6548 -1.4582 -0.6981
H 2.6975 1.9407 3.6533
H -2.0281 0.8347 2.1431
H -1.1982 -0.7192 2.0163
H -4.0882 -0.4359 1.9590
H -4.3285 -1.3575 0.4582
H -3.1873 -1.9454 1.6900
H -0.9060 3.2043 1.4875
H -1.6155 3.7651 -0.0406
H -2.5322 2.6597 0.9996

Rotational constants (GHz): 0.324, 0.283, 0.223

**C#C[C@]12C[C@H](N)NC[C@@]1(Br)c1n[nH]nc1[C@]2(COC)OC, C13H18BrN5O2**

39
C13H18BrN5O2
C 2.2238 -1.8935 -0.9374
C 1.4430 -1.0933 -0.4878
C 0.5397 -0.0890 0.0612
C 0.8733 1.3182 -0.5094
C 2.0865 2.0173 0.1009
N 3.3219 1.4401 -0.3757
N 2.0090 2.0778 1.5651
C 1.8266 0.7738 2.1666
C 0.6180 0.0010 1.6413
Br 0.7207 -1.7705 2.5037
C -0.7317 0.5489 1.9207
N -1.3390 1.2071 2.8997
N -2.5708 1.3411 2.4060
N -2.8083 0.8348 1.1945
C -1.6227 0.3232 0.8805
C -0.9844 -0.4037 -0.2704
C -1.4539 0.0933 -1.6372
O -0.6131 -0.2789 -2.6986
C -0.8269 -1.5914 -3.1872
O -1.1199 -1.8083 -0.1454
C -2.4431 -2.2964 -0.0359
H 2.8992 -2.6111 -1.3330
H 0.0172 1.9664 -0.3126
H 0.9885 1.2289 -1.5879
H 2.0590 3.0556 -0.2351
H 3.3192 0.4315 -0.3148
H 4.0952 1.7938 0.1713
H 1.2605 2.7012 1.8449
H 2.7162 0.1714 1.9815
H 1.7256 0.8809 3.2452
H -3.2895 1.8163 2.9223
H -1.4928 1.1808 -1.6343
H -2.4769 -0.2628 -1.8019
H -0.5304 -2.3445 -2.4583
H -0.2185 -1.6890 -4.0817
H -1.8786 -1.7339 -3.4542
H -2.9954 -2.1977 -0.9732
H -2.9955 -1.7891 0.7572
H -2.3519 -3.3505 0.2093

Rotational constants (GHz): 0.308, 0.280, 0.245

**C#C[C@]12C[C@H](N)NC[C@@]1(Br)c1n[nH]nc1[C@@]2(COC)OC, C13H18BrN5O2**

39
C13H18BrN5O2
C -0.8918 2.0337 -2.3757
C -0.7640 1.3013 -1.4268
C -0.6338 0.3907 -0.2942
C -1.9024 -0.5026 -0.1698
C -3.1206 0.1526 0.4727
N -3.7596 1.0867 -0.4262
N -2.8036 0.7417 1.7798
C -1.7191 1.6946 1.7013
C -0.4348 1.1381 1.0850
Br 0.7630 2.7167 0.9513
C 0.2914 0.0872 1.8318
N 0.5331 -0.2018 3.1053
N 1.2628 -1.3086 2.9875
N 1.5123 -1.7588 1.7565
C 0.8849 -0.8580 1.0070
C 0.6113 -0.6018 -0.4508
C 1.7899 0.0774 -1.1486
O 2.9849 -0.5717 -0.7805
C 4.1059 0.0831 -1.3304
O 0.1549 -1.7212 -1.1696
C 1.1128 -2.7551 -1.3630
H -0.9995 2.6813 -3.2107
H -1.6368 -1.3624 0.4440
H -2.1518 -0.8793 -1.1583
H -3.8375 -0.6444 0.6779
H -3.0996 1.7277 -0.8434
H -4.4534 1.6239 0.0767
H -2.5778 0.0074 2.4410
H -2.0406 2.5468 1.1020
H -1.4856 2.0671 2.6973
H 1.6015 -1.7972 3.7971
H 1.6230 0.0172 -2.2306
H 1.8355 1.1322 -0.8700
H 4.0653 0.0869 -2.4241
H 4.9886 -0.4598 -1.0059
H 4.1646 1.1172 -0.9785
H 1.8984 -2.4478 -2.0522
H 0.5605 -3.5889 -1.7865
H 1.5678 -3.0525 -0.4184

Rotational constants (GHz): 0.332, 0.254, 0.237